Bond dissociation enthalpy by substituent (calculated, isolated molecules, 298.15 K, ±0.6 kcal/mol):

| substituent | molecule | product | bond dissociation enthalpy (kcal/mol) |
| --- | --- | --- | --- |
| isopropyl | CC(C)c1cccc(C(=O)OCBr)c1 | CC(C)c1cc[c]c(C(=O)OCBr)c1 + [H] | 114.1 |
| methoxycarbonyl | COC(=O)c1cccc(C(=O)OCBr)c1 | COC(=O)c1cc[c]c(C(=O)OCBr)c1 + [H] | 114.1 |
| aminomethyl | NCc1cccc(C(=O)OCBr)c1 | NCc1cc[c]c(C(=O)OCBr)c1 + [H] | 114.2 |
| trifluoromethyl | O=C(OCBr)c1cccc(C(F)(F)F)c1 | O=C(OCBr)c1[c]ccc(C(F)(F)F)c1 + [H] | 114.4 |
| bromo | O=C(OCBr)c1cccc(Br)c1 | O=C(OCBr)c1[c]ccc(Br)c1 + [H] | 114.5 |
| nitro | O=C(OCBr)c1cccc([N+](=O)[O-])c1 | O=C(OCBr)c1[c]ccc([N+](=O)[O-])c1 + [H] | 114.5 |
| methylsulfonyl | CS(=O)(=O)c1cccc(C(=O)OCBr)c1 | CS(=O)(=O)c1cc[c]c(C(=O)OCBr)c1 + [H] | 114.6 |
| acetyl | CC(=O)c1cccc(C(=O)OCBr)c1 | CC(=O)c1cc[c]c(C(=O)OCBr)c1 + [H] | 115.1 |

| substituent | molecule | product | bond dissociation enthalpy (kcal/mol) |
| --- | --- | --- | --- |
| tert-butyl | CC(C)(C)c1cc(Cc2ccccc2)[nH]n1 | CC(C)(C)c1[c]c(Cc2ccccc2)[nH]n1 + [H] | 119.7 |
| dimethylamino | CN(C)c1cc(Cc2ccccc2)[nH]n1 | CN(C)c1[c]c(Cc2ccccc2)[nH]n1 + [H] | 119.8 |
| ethyl | CCc1cc(Cc2ccccc2)[nH]n1 | CCc1[c]c(Cc2ccccc2)[nH]n1 + [H] | 120.0 |
| H | c1ccc(Cc2ccn[nH]2)cc1 | [c]1cn[nH]c1Cc1ccccc1 + [H] | 120.4 |
| hydroxymethyl | OCc1cc(Cc2ccccc2)[nH]n1 | OCc1[c]c(Cc2ccccc2)[nH]n1 + [H] | 120.6 |
| ethynyl | C#Cc1cc(Cc2ccccc2)[nH]n1 | C#Cc1[c]c(Cc2ccccc2)[nH]n1 + [H] | 121.2 |
| formyl | O=Cc1cc(Cc2ccccc2)[nH]n1 | O=Cc1[c]c(Cc2ccccc2)[nH]n1 + [H] | 121.9 |
| carboxy | O=C(O)c1cc(Cc2ccccc2)[nH]n1 | O=C(O)c1[c]c(Cc2ccccc2)[nH]n1 + [H] | 122.4 |

| substituent | molecule | product | bond dissociation enthalpy (kcal/mol) |
| --- | --- | --- | --- |
| isopropyl | CC(C)c1ccc(C(N)=O)s1 | CC(C)c1[c]cc(C(N)=O)s1 + [H] | 115.3 |
| methyl | Cc1ccc(C(N)=O)s1 | Cc1[c]cc(C(N)=O)s1 + [H] | 115.4 |
| dimethylamino | CN(C)c1ccc(C(N)=O)s1 | CN(C)c1[c]cc(C(N)=O)s1 + [H] | 115.6 |
| vinyl | C=Cc1ccc(C(N)=O)s1 | C=Cc1[c]cc(C(N)=O)s1 + [H] | 115.7 |
| methoxycarbonyl | COC(=O)c1ccc(C(N)=O)s1 | COC(=O)c1[c]cc(C(N)=O)s1 + [H] | 117.0 |
| cyano | N#Cc1ccc(C(N)=O)s1 | N#Cc1[c]cc(C(N)=O)s1 + [H] | 117.1 |
| methylsulfonyl | CS(=O)(=O)c1ccc(C(N)=O)s1 | CS(=O)(=O)c1[c]cc(C(N)=O)s1 + [H] | 117.4 |
| fluoro | NC(=O)c1ccc(F)s1 | NC(=O)c1c[c]c(F)s1 + [H] | 117.8 |